**Calculated tautomeric equilibria (isolated molecules, 298.15 K, ±0.02 eV)**

tautomer A: tautomer B | ΔH (A to B) (eV) | ΔG (A to B) (eV)
C=C(O)N=c1[nH]cccc1C(C)C: CC(=O)Nc1ncccc1C(C)C | -1.299 | -1.332
CC(=O)N=c1[nH]cccc1C(C)C: CC(=O)Nc1ncccc1C(C)C | -0.144 | -0.157
C=C(O)Nc1ncccc1C(C)C: CC(=O)Nc1ncccc1C(C)C | -0.788 | -0.827
CC(O)=Nc1ncccc1C(C)C: CC(=O)Nc1ncccc1C(C)C | -0.117 | -0.137